Vibrations of O=C(O)n1nnc(O[C@@H](F)Oc2c(Cl)n[nH]c2O)n1, C6H4ClFN6O5 (computed, isolated molecules, harmonic)

Vibrational wavenumbers, cm⁻¹: 18, 39, 53, 71, 94, 110, 115, 143, 156, 174, 238, 272, 325, 341, 344, 376, 424, 463, 475, 488, 523, 552, 565, 578, 635, 666, 673, 688, 714, 726, 762, 768, 770, 810, 871, 1006, 1023, 1088, 1130, 1140, 1146, 1174, 1187, 1232, 1242, 1270, 1279, 1336, 1383, 1408, 1411, 1439, 1448, 1454, 1468, 1615, 1618, 1672, 1887, 3085, 3506, 3687, 3789
Zero-point energy: 87.4 kcal/mol
Entropy at 298.15 K (vibrations below 60 cm^-1 counted as 60): 541.7 J/(mol K)
Rotational constants (GHz): 0.828, 0.164, 0.142